## Conformers, calculated (isolated molecules, atoms numbered as in the SMILES, hydrogens last, ±0.1 kcal/mol)

### CCc1cccc(Cc2ccc(C#N)cc2)c1

| conformer | shape | ΔE (kcal/mol) |
| --- | --- | --- |
| 1 | C1-C2-C3-C4 -88°; C6-C7-C8-C9 108°; C7-C8-C9-C10 -63° | 0.00 |
| 2 | C1-C2-C3-C4 -91°; C6-C7-C8-C9 -114°; C7-C8-C9-C10 64° | 0.05 |
| 3 | C1-C2-C3-C4 -94°; C6-C7-C8-C9 64°; C7-C8-C9-C10 63° | 0.07 |
| 4 | C1-C2-C3-C4 -88°; C6-C7-C8-C9 -58°; C7-C8-C9-C10 -59° | 0.07 |
| 5 | C1-C2-C3-C4 -89°; C6-C7-C8-C9 56°; C7-C8-C9-C10 -116° | 0.08 |

### CCc1cccc(Cc2ccc(Cl)cc2)c1

| conformer | shape | ΔE (kcal/mol) |
| --- | --- | --- |
| 1 | C1-C2-C3-C4 -93°; C6-C7-C8-C9 118°; C7-C8-C9-C10 128° | 0.00 |
| 2 | C1-C2-C3-C4 -85°; C6-C7-C8-C9 -123°; C7-C8-C9-C10 50° | 0.09 |
| 3 | C1-C2-C3-C4 -83°; C6-C7-C8-C9 -111°; C7-C8-C9-C10 -148° | 0.13 |
| 4 | C1-C2-C3-C4 85°; C6-C7-C8-C9 -68°; C7-C8-C9-C10 -36° | 0.16 |
| 5 | C1-C2-C3-C4 -84°; C6-C7-C8-C9 -62°; C7-C8-C9-C10 -53° | 0.18 |

### CCc1cccc(ON=O)c1

| conformer | shape | ΔE (kcal/mol) |
| --- | --- | --- |
| 1 | C1-C2-C3-C4 -91°; C6-C7-O8-N9 130°; C7-O8-N9-O10 178° | 0.00 |
| 2 | C1-C2-C3-C4 90°; C6-C7-O8-N9 49°; C7-O8-N9-O10 -177° | 0.03 |
| 3 | C1-C2-C3-C4 -88°; C6-C7-O8-N9 -129°; C7-O8-N9-O10 -178° | 0.04 |
| 4 | C1-C2-C3-C4 -88°; C6-C7-O8-N9 51°; C7-O8-N9-O10 -178° | 0.05 |

### CCc1cccc(OS(C)(=O)=O)c1

| conformer | shape | ΔE (kcal/mol) |
| --- | --- | --- |
| 1 | C1-C2-C3-C4 99°; C6-C7-O8-S9 -111°; C7-O8-S9-C10 70° | 0.00 |
| 2 | C1-C2-C3-C4 -94°; C6-C7-O8-S9 -112°; C7-O8-S9-C10 71° | 0.14 |
| 3 | C1-C2-C3-C4 -90°; C6-C7-O8-S9 71°; C7-O8-S9-C10 69° | 0.30 |
| 4 | C1-C2-C3-C4 100°; C6-C7-O8-S9 -73°; C7-O8-S9-C10 -71° | 0.30 |
| 5 | C1-C2-C3-C4 -93°; C6-C7-O8-S9 -101°; C7-O8-S9-C10 176° | 0.78 |

### CN(C)Cc1cccc(C2CCC2)c1

| conformer | shape | ΔE (kcal/mol) |
| --- | --- | --- |
| 1 | C1-N2-C4-C5 -66°; N2-C4-C5-C6 126°; C8-C9-C10-C11 -126° | 0.00 |
| 2 | C1-N2-C4-C5 -66°; N2-C4-C5-C6 -56°; C8-C9-C10-C11 125° | 0.10 |
| 3 | C1-N2-C4-C5 -66°; N2-C4-C5-C6 125°; C8-C9-C10-C11 54° | 0.10 |
| 4 | C1-N2-C4-C5 -66°; N2-C4-C5-C6 -56°; C8-C9-C10-C11 51° | 0.19 |
| 5 | C1-N2-C4-C5 -66°; N2-C4-C5-C6 126°; C8-C9-C10-C11 -143° | 0.20 |

### CN(C)Cc1cccc(N[N+](=O)[O-])c1

| conformer | shape | ΔE (kcal/mol) |
| --- | --- | --- |
| 1 | C1-N2-C4-C5 -68°; N2-C4-C5-C6 135°; C8-C9-N10-N11 -64°; C9-N10-N11-O12 -154° | 0.00 |
| 2 | C1-N2-C4-C5 67°; N2-C4-C5-C6 -133°; C8-C9-N10-N11 -63°; C9-N10-N11-O12 -154° | 0.03 |
| 3 | C1-N2-C4-C5 -67°; N2-C4-C5-C6 -57°; C8-C9-N10-N11 115°; C9-N10-N11-O12 29° | 0.27 |
| 4 | C1-N2-C4-C5 -171°; N2-C4-C5-C6 53°; C8-C9-N10-N11 -66°; C9-N10-N11-O12 -155° | 0.47 |
| 5 | C1-N2-C4-C5 64°; N2-C4-C5-C6 -89°; C8-C9-N10-N11 118°; C9-N10-N11-O12 -155° | 1.27 |